Isomers (calculated, isolated molecules, 298.15 K):

C12H14 (±0.2 kcal/mol)

{"isomer": "C=C[C@H]1CC[C@@H]1c1ccccc1", "relative_enthalpy_kcal_per_mol": 0.0}
{"isomer": "C=C[C@H]1CC[C@H]1c1ccccc1", "relative_enthalpy_kcal_per_mol": 1.6}

C8H12S (±0.19 kcal/mol)

{"isomer": "C#C[C@H]1CCC[C@H](S)C1", "relative_enthalpy_kcal_per_mol": 0.0}
{"isomer": "C#C[C@H]1CCC[C@@H](S)C1", "relative_enthalpy_kcal_per_mol": 0.1}

C6H12N2O2 (±0.2 kcal/mol)

{"isomer": "COC[N@]1C[C@H]1NC(C)=O", "relative_enthalpy_kcal_per_mol": 0.0}
{"isomer": "COC[N@]1C[C@@H]1NC(C)=O", "relative_enthalpy_kcal_per_mol": 1.3}

C6H10O (±0.17 kcal/mol)

{"isomer": "CC/C=C/[C@H]1CO1", "relative_enthalpy_kcal_per_mol": 0.0}
{"isomer": "CC/C=C\\[C@H]1CO1", "relative_enthalpy_kcal_per_mol": 0.7}

C3H7BO3 (±0.3 kcal/mol)

{"isomer": "OB(O)[C@H]1CCO1", "relative_enthalpy_kcal_per_mol": 11.7}
{"isomer": "C=C[C@H](O)B(O)O", "relative_enthalpy_kcal_per_mol": 0.0}

C13H15FO2 (±0.7 kcal/mol)

{"isomer": "CC#CCC(OC)(OC)c1ccc(F)cc1", "relative_enthalpy_kcal_per_mol": 51.5}
{"isomer": "O=C(CC1CC1)C[C@H](O)c1ccc(F)cc1", "relative_enthalpy_kcal_per_mol": 20.5}
{"isomer": "C=C[C@H](OC)OC/C=C/c1ccc(F)cc1", "relative_enthalpy_kcal_per_mol": 44.4}
{"isomer": "C=C(CCO)CO/C=C\\c1ccc(F)cc1", "relative_enthalpy_kcal_per_mol": 36.0}
{"isomer": "O=C1[C@H](CCO)CC[C@H]1c1ccc(F)cc1", "relative_enthalpy_kcal_per_mol": 0.1}
{"isomer": "C=C(C)[C@H](Cc1ccc(F)cc1)OC(C)=O", "relative_enthalpy_kcal_per_mol": 0.0}
{"isomer": "C=C[C@H](COC)O/C=C\\c1ccc(F)cc1", "relative_enthalpy_kcal_per_mol": 47.3}
{"isomer": "O=C(O)[C@H](CC1CCC1)c1ccc(F)cc1", "relative_enthalpy_kcal_per_mol": 1.8}

C6H13OPS (±0.19 kcal/mol)

{"isomer": "CS/C=C\\[C@H](O)P(C)C", "relative_enthalpy_kcal_per_mol": 0.0}
{"isomer": "CS/C=C/[C@H](O)P(C)C", "relative_enthalpy_kcal_per_mol": 1.0}

C18H26N4S (±0.3 kcal/mol)

{"isomer": "C=C[C@H]1S[C@H](N(N)CC)N[C@@H](C#N)[C@H]1[C@@H](C)c1ccccc1C", "relative_enthalpy_kcal_per_mol": 2.3}
{"isomer": "C=C[C@H]1S[C@H](N(N)CC)N[C@@H](C#N)[C@@H]1[C@@H](C)c1ccccc1C", "relative_enthalpy_kcal_per_mol": 0.0}
{"isomer": "C=C[C@H]1S[C@H](N(N)CC)N[C@@H](C#N)[C@H]1[C@H](C)c1ccccc1C", "relative_enthalpy_kcal_per_mol": 2.0}
{"isomer": "C=C[C@H]1S[C@@H](N(N)CC)N[C@H](C#N)[C@H]1[C@@H](C)c1ccccc1C", "relative_enthalpy_kcal_per_mol": 0.9}